# Reaction enthalpies from bond strengths (computed, isolated molecules, 298.15 K, bond dissociation enthalpies in kJ/mol, ±2 kJ/mol)

CC(=O)OC1CC(C(C)(C)C)CO1 + hydrogen sulfide (S) → CC(C)(C)C1COC(S)C1 + acetic acid (CC(=O)O)
Broken: C-O in CC(=O)OC1CC(C(C)(C)C)CO1 379, S-H in hydrogen sulfide (S) 380
Formed: C-S in CC(C)(C)C1COC(S)C1 301, O-H in acetic acid (CC(=O)O) 457
ΔH = 759 - 758 = 1 kJ/mol

C#CCNC(F)C(=O)O + hydrogen chloride (Cl) → O=C(O)C(F)Cl + aminomethylacetylene (C#CCN)
Broken: C-N in C#CCNC(F)C(=O)O 353, Cl-H in hydrogen chloride (Cl) 431
Formed: C-Cl in O=C(O)C(F)Cl 311, N-H in aminomethylacetylene (C#CCN) 424
ΔH = 784 - 735 = 49 kJ/mol

CC(C)C1CCC1c1ccc([N+](=O)[O-])cc1 + methane (C) → Cc1ccc([N+](=O)[O-])cc1 + isopropylcyclobutane (CC(C)C1CCC1)
Broken: C-C in CC(C)C1CCC1c1ccc([N+](=O)[O-])cc1 445, C-H in methane (C) 438
Formed: C-C in Cc1ccc([N+](=O)[O-])cc1 437, C-H in isopropylcyclobutane (CC(C)C1CCC1) 420
ΔH = 883 - 857 = 26 kJ/mol